Bonds broken and formed (computed, gas phase, 298.15 K, bond dissociation enthalpies in kJ/mol, ±3 kJ/mol)

Cc1ccc(C(N)(O)CC2CCC2)cc1 + [H][H] (hydrogen) → C (methane) + NC(O)(CC1CCC1)c1ccccc1; broken C-C in Cc1ccc(C(N)(O)CC2CCC2)cc1 433, H-H in [H][H] (hydrogen) 435; formed C-H in C (methane) 438, C-H in NC(O)(CC1CCC1)c1ccccc1 472; ΔH 868 - 910 = -42 kJ/mol